## Calculated enthalpies of isomers (gas phase, 298.15 K)

### C8H14O4 (±2 kJ/mol)

isomer: enthalpy above the lowest of these (kJ/mol)
C=C(C)[C@@H](O)[C@H](O)COC(C)=O: 16
C=CCC[C@@H](O)[C@H](O)OC(C)=O: 0

### C7H10O3 (±0.8 kJ/mol)

CC(=O)[C@@H]1CC[C@@H]1C(=O)O: 7
CC(=O)[C@@H]1CC[C@H]1C(=O)O: 0

### C10H17NS (±2 kJ/mol)

CC(C)c1nc(C(C)(C)C)cs1: 0
C1C[C@@H]2CNC[C@H]3SCC[C@@]23C1: 36

### C9H16F2N2O3S (±1.1 kJ/mol)

C[C@@H]1CC[C@@H](S(=O)(=O)[C@@H]2CN[C@@H](C(F)F)N2)O1: 0
C[C@@H]1CC[C@@H](S(=O)(=O)[C@H]2CN[C@@H](C(F)F)N2)O1: 3
C[C@@H]1CC[C@@H](S(=O)(=O)[C@H]2CN[C@H](C(F)F)N2)O1: 8
C[C@@H]1CC[C@@H](S(=O)(=O)[C@@H]2CN[C@H](C(F)F)N2)O1: 20

### C4H9NOS (±0.7 kJ/mol)

CS[C@@H]1O[C@@H]1CN: 6
CS[C@@H]1O[C@H]1CN: 0

### C4H5ClF3NO (±1.9 kJ/mol)

N=C(CCl)COC(F)(F)F: 92
O=C(CCl)NCC(F)(F)F: 0
FC(F)(F)OC/N=C/CCl: 111

### C11H10BrN5O5S (±4 kJ/mol)

CS(=O)(=O)c1ccncc1NC(=O)Nc1nnc(C(=O)CBr)o1: 0
C[C@@H]1N[C@@H](Br)Sc2nn(C(=O)[C@@H](O)c3ncc([N+](=O)[O-])o3)cc21: 308

### C9H11F3O2 (±1 kJ/mol)

C=C(C)/C=C\OCC(=C)OC(F)(F)F: 7
C=C(C)/C=C/OCC(=C)OC(F)(F)F: 0